Isomers, calculated (isolated molecules, 298.15 K)

C17H16 (±1.1 kJ/mol)

| isomer | relative enthalpy (kJ/mol) |
| --- | --- |
| C=C(/C=C/c1ccccc1)Cc1ccccc1 | 0 |
| C=C(/C=C\c1ccccc1)Cc1ccccc1 | 17 |

C10H12O3S (±3 kJ/mol)

| isomer | relative enthalpy (kJ/mol) |
| --- | --- |
| Cc1ccc(CC(=O)S(C)(=O)=O)cc1 | 0 |
| CC(=O)O[C@H](C[C@H]1CO1)c1cccs1 | 55 |

C3H9BO5 (±1.7 kJ/mol)

| isomer | relative enthalpy (kJ/mol) |
| --- | --- |
| OCCC(O)(O)B(O)O | 0 |
| OC[C@H](O)[C@@H](O)B(O)O | 20 |
| CO[C@](O)(CO)B(O)O | 42 |
| COCC(O)(O)B(O)O | 46 |

C9H14F3N3O2S (±1.2 kJ/mol)

| isomer | relative enthalpy (kJ/mol) |
| --- | --- |
| CC(=O)N[C@]1(N)NCS[C@@H](C(F)(F)F)[C@@H]1C(C)=O | 0 |
| CC(=O)N[C@]1(N)NCS[C@H](C(F)(F)F)[C@H]1C(C)=O | 9 |
| CC(=O)N[C@]1(N)NCS[C@@H](C(F)(F)F)[C@H]1C(C)=O | 11 |
| CC(=O)N[C@]1(N)NCS[C@H](C(F)(F)F)[C@@H]1C(C)=O | 22 |